# Computed tautomers (isolated molecules, 298.15 K, ±2 kJ/mol)

| tautomer A | tautomer B | ΔH (A to B) (kJ/mol) | ΔG (A to B) (kJ/mol) |
| --- | --- | --- | --- |
| CC(=O)c1ccc(Br)s1 | C=C(O)c1ccc(Br)s1 | 55 | 57 |
| C#CCNC(=O)OCC#C | C#CCN=C(O)OCC#C | 78 | 80 |
| O=C1OC(C(F)(F)F)CC1Cl | OC1=C(Cl)CC(C(F)(F)F)O1 | 91 | 90 |
| CC(=O)CC1CCC=C1C=O | CC(O)=CC1CCC=C1C=O | 31 | 37 |
| CC(=O)CC1CCC=C1C=O | C=C(O)CC1CCC=C1C=O | 50 | 56 |
| CC(=O)c1cocc1C(C)=O | C=C(O)c1cocc1C(=C)O | 95 | 100 |
| CC(=O)c1cocc1C(C)=O | C=C(O)c1cocc1C(C)=O | 32 | 37 |
| CC(C)CC=CS | CC(C)CCC=S | 7 | 10 |